Geometry, calculated (gas phase, Å, at the energy minimum)

25
C10H12O3
C 0.034 -1.019 0.531
H -2.178 1.351 -0.425
H -1.773 -0.231 -2.215
H -0.814 -1.679 -1.925
C -0.793 -0.282 -0.313
H 1.072 -1.096 3.772
H 0.365 -0.365 -3.569
H 1.284 -0.237 -2.083
O -0.794 2.150 -2.588
H -0.556 0.560 3.464
C -0.625 0.322 2.411
H 1.257 3.031 -2.977
O 1.424 2.084 -2.883
H 0.624 -1.836 0.131
C -1.462 1.061 1.581
H 2.691 -0.839 2.068
O 2.332 -1.713 2.236
C 1.028 -1.546 2.776
H -2.045 1.875 1.989
H 0.636 -2.557 2.887
C 0.224 1.512 -2.656
C 0.127 -0.727 1.891
C -1.544 0.764 0.226
C -0.842 -0.598 -1.785
C 0.331 0.015 -2.546
SMILES: O=C(O)CCc1cccc(CO)c1

22
C9H10O3
C -1.544 0.104 -0.786
H 0.525 0.383 -2.522
H -2.253 0.521 -0.071
H 2.823 1.146 -2.030
C 2.451 1.479 0.048
C 0.797 0.669 -1.514
H 3.450 1.818 0.280
H -1.847 0.428 -1.781
C 1.500 1.424 1.061
O 1.890 1.805 2.311
O -1.766 -1.349 1.679
H 1.147 1.707 2.910
C 2.089 1.100 -1.237
H -0.526 0.940 1.590
C 0.205 0.994 0.792
C -1.510 -1.955 0.670
C -1.623 -1.419 -0.731
C -0.156 0.613 -0.498
O -1.114 -3.243 0.681
H -1.102 -3.516 1.607
H -0.850 -1.880 -1.345
H -2.584 -1.769 -1.115
SMILES: O=C(O)CCc1cccc(O)c1